**Computed conformers (isolated molecules, atoms numbered as in the SMILES, hydrogens last, ±0.1 kcal/mol)**

**COc1ccc(C(O)(O)C[S@@](C)=O)cc1**

| conformer | shape | relative energy (kcal/mol) |
| --- | --- | --- |
| 1 | C1-O2-C3-C4 -1°; C5-C6-C7-O8 143°; C6-C7-O8-H21 -69°; C6-C7-O9-H22 -165°; C6-C7-C10-S11 -174°; hydrogen bond O9-H···O13 1.84 Å | 0.00 |
| 2 | C1-O2-C3-C4 -179°; C5-C6-C7-O8 151°; C6-C7-O8-H21 -71°; C6-C7-O9-H22 -165°; C6-C7-C10-S11 -175°; hydrogen bond O9-H···O13 1.84 Å | 0.15 |
| 3 | C1-O2-C3-C4 1°; C5-C6-C7-O8 -22°; C6-C7-O8-H21 166°; C6-C7-O9-H22 66°; C6-C7-C10-S11 -175°; hydrogen bond O8-H···O13 1.79 Å | 0.22 |
| 4 | C1-O2-C3-C4 1°; C5-C6-C7-O8 159°; C6-C7-O8-H21 165°; C6-C7-O9-H22 66°; C6-C7-C10-S11 -174°; hydrogen bond O8-H···O13 1.79 Å | 0.41 |
| 5 | C1-O2-C3-C4 0°; C5-C6-C7-O8 -20°; C6-C7-O8-H21 85°; C6-C7-O9-H22 67°; C6-C7-C10-S11 -58°; hydrogen bond O8-H···O13 1.85 Å | 2.27 |

**C=CC[C@@H]1CC[C@@H]1CF**

| conformer | shape | relative energy (kcal/mol) |
| --- | --- | --- |
| 1 | C1-C2-C3-C4 -124°; C2-C3-C4-C5 178°; C6-C7-C8-F9 -46° | 0.00 |
| 2 | C1-C2-C3-C4 3°; C2-C3-C4-C5 177°; C6-C7-C8-F9 -44° | 0.03 |
| 3 | C1-C2-C3-C4 116°; C2-C3-C4-C5 -68°; C6-C7-C8-F9 -172° | 0.12 |
| 4 | C1-C2-C3-C4 -118°; C2-C3-C4-C5 -66°; C6-C7-C8-F9 -173° | 0.39 |
| 5 | C1-C2-C3-C4 -122°; C2-C3-C4-C5 -179°; C6-C7-C8-F9 -45° | 0.96 |

**COc1cccc(S(=O)(=O)NCC#N)c1**

| conformer | shape | relative energy (kcal/mol) |
| --- | --- | --- |
| 1 | C1-O2-C3-C4 -179°; C6-C7-S8-O9 -14°; C7-S8-N11-C12 -61°; S8-N11-C12-C13 86° | 0.00 |
| 2 | C1-O2-C3-C4 2°; C6-C7-S8-O9 13°; C7-S8-N11-C12 62°; S8-N11-C12-C13 -85° | 0.39 |
| 3 | C1-O2-C3-C4 176°; C6-C7-S8-O9 19°; C7-S8-N11-C12 -105°; S8-N11-C12-C13 80° | 0.64 |
| 4 | C1-O2-C3-C4 -178°; C6-C7-S8-O9 30°; C7-S8-N11-C12 -64°; S8-N11-C12-C13 -174° | 1.36 |
| 5 | C1-O2-C3-C4 -179°; C6-C7-S8-O9 -7°; C7-S8-N11-C12 -83°; S8-N11-C12-C13 171° | 1.64 |

**CP(C)/C=C\[C@@H](O)Oc1ccccc1**

| conformer | shape | relative energy (kcal/mol) |
| --- | --- | --- |
| 1 | C1-P2-C4-C5 -102°; C4-C5-C6-O7 -51°; C5-C6-O7-H24 54°; C5-C6-O8-C9 161°; C6-O8-C9-C10 14° | 0.00 |
| 2 | C1-P2-C4-C5 -94°; C4-C5-C6-O7 86°; C5-C6-O7-H24 53°; C5-C6-O8-C9 163°; C6-O8-C9-C10 -169° | 0.37 |
| 3 | C1-P2-C4-C5 88°; C4-C5-C6-O7 143°; C5-C6-O7-H24 58°; C5-C6-O8-C9 160°; C6-O8-C9-C10 -165° | 0.77 |
| 4 | C1-P2-C4-C5 -142°; C4-C5-C6-O7 139°; C5-C6-O7-H24 174°; C5-C6-O8-C9 77°; C6-O8-C9-C10 -122° | 0.99 |

**O/N=C/C(F)(F)c1ccc([C@@H](Cc2ncn[nH]2)C(F)(F)F)cc1Cl**

| conformer | shape | relative energy (kcal/mol) |
| --- | --- | --- |
| 1 | H25-O1-N2-C3 -173°; N2-C3-C4-F5 107°; C3-C4-C7-C8 101°; C9-C10-C11-C12 -59°; C10-C11-C12-C13 -59°; hydrogen bond O1-H···N16 1.94 Å | 0.00 |
| 2 | H25-O1-N2-C3 -178°; N2-C3-C4-F5 107°; C3-C4-C7-C8 113°; C9-C10-C11-C12 112°; C10-C11-C12-C13 -62° | 5.92 |
| 3 | H25-O1-N2-C3 179°; N2-C3-C4-F5 140°; C3-C4-C7-C8 -113°; C9-C10-C11-C12 130°; C10-C11-C12-C13 -161° | 7.67 |
| 4 | H25-O1-N2-C3 178°; N2-C3-C4-F5 140°; C3-C4-C7-C8 -114°; C9-C10-C11-C12 -55°; C10-C11-C12-C13 -162° | 7.74 |
| 5 | H25-O1-N2-C3 -178°; N2-C3-C4-F5 107°; C3-C4-C7-C8 113°; C9-C10-C11-C12 126°; C10-C11-C12-C13 -57° | 8.15 |

**C[S@@](=O)c1cc(CN)n[nH]1**

| conformer | shape | relative energy (kcal/mol) |
| --- | --- | --- |
| 1 | C1-S2-C4-C5 75°; C5-C6-C7-N8 37°; C6-C7-N8-H17 67° | 0.00 |
| 2 | C1-S2-C4-C5 69°; C5-C6-C7-N8 -47°; C6-C7-N8-H17 175° | 0.07 |
| 3 | C1-S2-C4-C5 72°; C5-C6-C7-N8 145°; C6-C7-N8-H17 54° | 0.44 |
| 4 | C1-S2-C4-C5 -58°; C5-C6-C7-N8 -157°; C6-C7-N8-H17 61° | 3.59 |
| 5 | C1-S2-C4-C5 -58°; C5-C6-C7-N8 148°; C6-C7-N8-H17 -61° | 3.68 |

19
C[S@@](=O)c1cc(CN)n[nH]1 conformer 1, 0.00 kcal/mol
C -1.50 -1.84 -2.27
S -2.04 -1.79 -0.56
O -1.79 -3.14 0.01
C -0.69 -0.81 0.04
C -0.34 0.52 -0.03
C 0.85 0.60 0.73
C 1.70 1.80 0.98
N 0.85 2.99 1.14
N 1.18 -0.58 1.25
N 0.23 -1.42 0.81
H -2.22 -2.45 -2.81
H -1.49 -0.82 -2.66
H -0.51 -2.29 -2.31
H -0.85 1.32 -0.54
H 2.34 1.97 0.11
H 2.34 1.59 1.83
H 0.30 2.91 1.98
H 1.43 3.81 1.24
H 0.21 -2.39 1.08

19
C[S@@](=O)c1cc(CN)n[nH]1 conformer 2, 0.07 kcal/mol
C -0.76 1.98 2.36
S 0.11 0.47 2.79
O -0.85 -0.39 3.52
C 0.13 -0.21 1.15
C 0.77 0.09 -0.04
C 0.34 -0.93 -0.92
C 0.72 -1.11 -2.35
N 0.62 0.16 -3.07
N -0.48 -1.79 -0.32
N -0.58 -1.33 0.94
H -0.89 2.54 3.28
H -0.15 2.54 1.65
H -1.72 1.72 1.92
H 1.42 0.92 -0.25
H 0.11 -1.92 -2.75
H 1.76 -1.44 -2.41
H 0.94 0.05 -4.02
H -0.36 0.44 -3.12
H -1.15 -1.79 1.63

19
C[S@@](=O)c1cc(CN)n[nH]1 conformer 3, 0.44 kcal/mol
C -1.18 3.12 0.43
S -1.86 1.67 1.25
O -3.18 1.39 0.62
C -0.77 0.49 0.52
C 0.57 0.16 0.65
C 0.74 -0.95 -0.20
C 2.00 -1.72 -0.50
N 1.82 -3.15 -0.72
N -0.41 -1.28 -0.80
N -1.30 -0.40 -0.34
H -1.77 3.97 0.76
H -1.27 2.97 -0.64
H -0.14 3.23 0.73
H 1.31 0.64 1.27
H 2.70 -1.57 0.32
H 2.47 -1.29 -1.39
H 1.13 -3.28 -1.45
H 1.43 -3.57 0.11
H -2.27 -0.42 -0.61

19
C[S@@](=O)c1cc(CN)n[nH]1 conformer 4, 3.59 kcal/mol
C -0.94 -1.88 -2.59
S -0.06 -0.33 -2.80
O -1.05 0.65 -3.30
C 0.22 -0.03 -1.08
C -0.62 0.10 0.01
C 0.23 0.44 1.08
C -0.13 0.67 2.52
N 0.80 1.49 3.28
N 1.50 0.53 0.68
N 1.47 0.24 -0.63
H -1.24 -2.20 -3.58
H -1.82 -1.70 -1.97
H -0.28 -2.61 -2.12
H -1.69 -0.01 0.03
H -0.21 -0.29 3.02
H -1.11 1.13 2.57
H 0.86 2.41 2.87
H 1.74 1.10 3.20
H 2.31 0.27 -1.17